## Conformers, calculated (gas phase, atoms numbered as in the SMILES, hydrogens last, ±0.4 kJ/mol)

### C1CC[C@@]23CCC[C@H]2CNCC[C@@H]3C1

conformer  shape                                                       relative energy (kJ/mol)
1          C5 on C4 axial; C8 on C4 equatorial; C12 on C13 equatorial  0.0
2          C5 on C4 axial; C8 on C4 equatorial; C12 on C13 equatorial  2.2
3          differs in other angles                                     14.5

### C1CC[C@@]23CCC[C@H]2CNCC[C@H]3C1

conformer  shape                                                  relative energy (kJ/mol)
1          C5 on C4 axial; C8 on C4 equatorial; C12 on C13 axial  0.0
2          differs in other angles                                17.6
3          differs in other angles                                25.0
4          differs in other angles                                26.6

### C1CC[C@@]23CCC[C@@H]2N[C@@H]3C1

conformer  shape                                                      relative energy (kJ/mol)
1          C5 on C4 axial; C8 on C4 equatorial; N9 on C10 equatorial  0.0
2          C5 on C4 axial; C8 on C4 equatorial; N9 on C10 equatorial  5.0
3          C5 on C4 axial; C8 on C4 equatorial; N9 on C10 equatorial  17.8
4          differs in other angles                                    30.3

### C1CC[C@@]23CCC[C@H]2N[C@H]3C1

conformer  shape                                                 relative energy (kJ/mol)
1          C5 on C4 equatorial; C8 on C4 axial; N9 on C10 axial  0.0
2          differs in other angles                               12.6
3          differs in other angles                               19.4
4          differs in other angles                               26.6

### C1CC[C@@]23CCC[C@@H]2NCC[C@@H]3C1

conformer  shape                                                                                                                                        relative energy (kJ/mol)
1          C5 on C4 axial; C8 on C4 equatorial; C11 on C12 equatorial; C3 on C4 equatorial; C5 on C4 axial; C7 on C8 equatorial; C13 on C12 equatorial  0.0
2          C5 on C4 axial; C8 on C4 equatorial; C11 on C12 equatorial; C3 on C4 equatorial; C5 on C4 axial; C7 on C8 equatorial; C13 on C12 equatorial  5.1
3          differs in other angles                                                                                                                      20.8
4          differs in other angles                                                                                                                      27.5

### C1CC[C@@]23CCC[C@H]2NCC[C@H]3C1

conformer  shape                                                                                                                                   relative energy (kJ/mol)
1          C5 on C4 axial; C8 on C4 equatorial; C11 on C12 axial; C3 on C4 axial; C5 on C4 equatorial; C7 on C8 equatorial; C13 on C12 equatorial  0.0
2          differs in other angles                                                                                                                 23.3